Relaxed molecules: calculated positions (Å); atoms in the order of the SMILES, hydrogens last

atom x y z
C1 -0.444 2.951 -1.041
C2 -0.150 1.837 -0.677
C3 0.200 0.525 -0.229
C4 1.305 -0.069 -0.745
C5 1.820 -1.392 -0.467
C6 2.928 -1.833 -1.080
C7 -0.691 -0.129 0.783
O8 -0.292 -1.033 1.492
C9 -2.090 0.371 0.877
C10 -2.917 -0.115 1.803
H11 -0.696 3.931 -1.363
H12 1.861 0.504 -1.481
H13 1.296 -2.009 0.246
H14 3.465 -1.208 -1.782
H15 3.322 -2.820 -0.888
H16 -2.408 1.130 0.176
H17 -2.570 -0.868 2.497
H18 -3.938 0.228 1.880

Bonds of each atom but hydrogen, with their lengths:
C1: C2 1.208, H11 1.062
C2: C1 1.208, C3 1.430
C3: C2 1.430, C4 1.357, C7 1.499
C4: C3 1.357, C5 1.447, H12 1.086
C5: C4 1.447, C6 1.341, H13 1.079
C6: C5 1.341, H14 1.082, H15 1.080
C7: C3 1.499, O8 1.216, C9 1.489
O8: C7 1.216
C9: C7 1.489, C10 1.333, H16 1.081
C10: C9 1.333, H17 1.081, H18 1.080

Double bonds: C3=C4, C5=C6, C7=O8, C9=C10
Triple bond: C1#C2

SMILES: C#C/C(=C/C=C)C(=O)C=C

---

atom x y z
C1 2.833 -2.825 0.963
C2 1.805 -1.773 1.287
O3 1.769 -1.217 2.361
C4 0.808 -1.455 0.185
C5 -0.067 -0.288 0.500
C6 -0.179 0.780 -0.287
C7 -1.050 1.954 0.043
C8 -1.972 2.273 -1.098
O9 -1.663 2.395 -2.259
O10 -3.238 2.424 -0.672
O11 -4.103 2.753 -1.773
H12 2.349 -3.725 0.583
H13 3.417 -3.057 1.847
H14 3.491 -2.457 0.175
H15 0.209 -2.361 0.041
H16 1.350 -1.303 -0.751
H17 -0.613 -0.329 1.434
H18 0.372 0.837 -1.218
H19 -1.626 1.780 0.949
H20 -0.439 2.848 0.194
H21 -3.452 2.747 -2.506

Bonds of each atom but hydrogen, with their lengths:
C1: C2 1.506, H12 1.090, H13 1.085, H14 1.091
C2: C1 1.506, O3 1.210, C4 1.520
O3: C2 1.210
C4: C2 1.520, C5 1.492, H15 1.096, H16 1.092
C5: C4 1.492, C6 1.331, H17 1.083
C6: C5 1.331, C7 1.499, H18 1.083
C7: C6 1.499, C8 1.501, H19 1.088, H20 1.093
C8: C7 1.501, O9 1.208, O10 1.344
O9: C8 1.208
O10: C8 1.344, O11 1.438
O11: O10 1.438, H21 0.980

Double bonds: C2=O3, C5=C6, C8=O9

SMILES: CC(=O)C/C=C/CC(=O)OO